Electron affinities of radicals, computed (gas phase, 298.15 K, machine-learned potential, ±0.5 kcal/mol):

| radical | anion | electron affinity (kcal/mol) |
| --- | --- | --- |
| CCOC1CC[N]N1 | CCOC1CC[N-]N1 | 4.9 |
| CCOC1CCN[N]1 | CCOC1CCN[N-]1 | 13.5 |